**Molecules in contact, computed (isolated molecules, best geometry found, against the relaxed molecules far apart, machine-learned potential, ±0.004 eV)**

pair: binding energy (eV)
CO[C@@H](O)C[SiH3] with CC (ethane): 0.107

24
CO[C@@H](O)C[SiH3] and CC, binding energy 0.107 eV
C 1.6402 -1.0706 -1.1266
O 1.1574 -0.0797 -0.2360
C 0.5084 0.9795 -0.8921
O -0.6530 0.5513 -1.5558
C 0.2462 2.0398 0.1557
Si 1.7999 2.4839 1.1131
H 2.1648 -1.8059 -0.5245
H 2.3336 -0.6318 -1.8490
H 0.8221 -1.5495 -1.6637
H 1.1526 1.3626 -1.6899
H -1.2894 0.2943 -0.8819
H -0.5096 1.6682 0.8534
H -0.1668 2.9233 -0.3313
H 2.9387 2.5858 0.1773
H 1.6126 3.7969 1.7654
H 2.1063 1.4867 2.1519
C -1.9672 -2.4499 0.0626
C -1.9980 -1.3072 1.0686
H -2.9575 -2.8800 -0.0789
H -1.6091 -2.1139 -0.9103
H -1.3039 -3.2453 0.3990
H -1.0020 -0.8902 1.2155
H -2.3640 -1.6429 2.0374
H -2.6624 -0.5053 0.7398